**Electron affinities of radicals (calculated, gas phase, 298.15 K, machine-learned potential, ±1.9 kJ/mol)**

| radical | anion | electron affinity (kJ/mol) |
| --- | --- | --- |
| O=C1[N]C(=O)C(F)N1 | O=C1[N-]C(=O)C(F)N1 | 417.2 |
| O=C1N[C](F)C(=O)N1 | O=c1[nH]c(=O)[c-](F)[nH]1 | 183.8 |
| O=C1[N]C(F)C(=O)N1 | O=C1[N-]C(F)C(=O)N1 | 366.0 |